## Bonds broken and formed, calculated (gas phase, 298.15 K, bond dissociation enthalpies in kcal/mol, from a machine-learned potential, ±0.5 kcal/mol)

CC(CF)CCN + O (water) -> CC(CO)CF + CN (methylamine); broken C-C in CC(CF)CCN 82.2, O-H in O (water) 118.6; formed C-O in CC(CO)CF 94.8, C-H in CN (methylamine) 92.7; ΔH 200.8 - 187.5 = 13.3 kcal/mol

ClC1CNCCO1 + BrBr (bromine) -> Br (hydrogen bromide) + ClC1CN(Br)CCO1; broken H-N in ClC1CNCCO1 97.0, Br-Br in BrBr (bromine) 46.0; formed H-Br in Br (hydrogen bromide) 87.2, N-Br in ClC1CN(Br)CCO1 46.3; ΔH 143.0 - 133.5 = 9.5 kcal/mol

CS(=O)(=O)C1CC(N)C(=O)O1 + N (ammonia) -> CS(N)(=O)=O + NC1CCOC1=O; broken S-C in CS(=O)(=O)C1CC(N)C(=O)O1 68.8, N-H in N (ammonia) 107.2; formed S-N in CS(N)(=O)=O 78.4, C-H in NC1CCOC1=O 97.4; ΔH 176.0 - 175.8 = 0.2 kcal/mol